Computed geometry (isolated molecules, Å, at the energy minimum)

Fc1ccc([C@H]2C=C(S)C2)cc1, C10H9FS:

21
Fc1ccc([C@H]2C=C(S)C2)cc1
F 3.838 -0.737 2.174
C 2.609 -0.531 1.669
C 1.514 -1.019 2.355
C 0.248 -0.793 1.824
C 0.078 -0.092 0.632
C -1.294 0.127 0.061
C -1.561 1.446 -0.641
C -1.827 0.868 -1.823
S -2.360 1.488 -3.362
C -1.593 -0.541 -1.331
C 1.212 0.385 -0.030
C 2.485 0.168 0.481
H 1.656 -1.555 3.281
H -0.622 -1.164 2.351
H -2.048 -0.137 0.804
H -1.544 2.468 -0.292
H -2.056 0.390 -4.061
H -2.464 -1.197 -1.354
H -0.734 -1.049 -1.769
H 1.094 0.938 -0.953
H 3.369 0.535 -0.018

Rotational constants (GHz): 2.678, 0.334, 0.311

C=CCc1ccnc(-c2ccc([N+](=O)[O-])cc2)n1, C13H11N3O2:

29
C=CCc1ccnc(-c2ccc([N+](=O)[O-])cc2)n1
C -3.212 -3.812 0.700
C -2.111 -3.144 0.362
C -0.874 -3.079 1.211
C -0.535 -1.654 1.546
C -0.748 -1.116 2.811
C -0.421 0.218 2.989
N 0.071 0.974 2.009
C 0.235 0.371 0.827
C 0.771 1.197 -0.283
C 0.942 0.642 -1.554
C 1.431 1.413 -2.597
C 1.746 2.740 -2.348
N 2.258 3.565 -3.450
O 2.519 4.734 -3.209
O 2.392 3.031 -4.542
C 1.590 3.318 -1.098
C 1.099 2.536 -0.063
N -0.043 -0.908 0.555
H -3.272 -4.366 1.627
H -4.078 -3.825 0.055
H -2.073 -2.592 -0.570
H -0.030 -3.501 0.663
H -1.018 -3.657 2.124
H -1.151 -1.711 3.616
H -0.556 0.704 3.947
H 0.687 -0.395 -1.712
H 1.569 1.008 -3.587
H 1.849 4.355 -0.952
H 0.964 2.954 0.923

Rotational constants (GHz): 1.029, 0.178, 0.156

CS[C@H]1C[C@H]2NCC[C@H]2[C@H]1C(=O)Nc1ncns1, C11H16N4OS2:

34
CS[C@H]1C[C@H]2NCC[C@H]2[C@H]1C(=O)Nc1ncns1
C 1.508 -3.674 -0.267
S 2.001 -2.194 0.633
C 0.391 -1.624 1.203
C 0.558 -0.382 2.092
C -0.775 0.371 1.992
N -0.645 1.708 1.405
C -1.981 2.043 0.904
C -2.416 0.748 0.202
C -1.631 -0.360 0.933
C -0.638 -1.219 0.120
C 0.031 -0.592 -1.089
O 0.169 -1.222 -2.128
N 0.503 0.681 -0.970
C 1.172 1.298 -1.996
N 1.605 2.531 -1.893
C 2.228 2.844 -3.065
N 2.299 1.964 -4.031
S 1.538 0.584 -3.517
H 0.897 -3.411 -1.127
H 0.980 -4.365 0.389
H 2.424 -4.147 -0.613
H -0.064 -2.426 1.790
H 1.363 0.248 1.709
H 0.816 -0.661 3.111
H -1.299 0.405 2.954
H -0.294 2.391 2.064
H -1.931 2.898 0.232
H -2.674 2.280 1.719
H -2.161 0.781 -0.856
H -3.491 0.601 0.273
H -2.309 -1.054 1.428
H -1.130 -2.102 -0.284
H 0.294 1.236 -0.127
H 2.664 3.823 -3.190

Rotational constants (GHz): 0.472, 0.305, 0.224

CS[C@H]1C[C@H]2NCC[C@H]2[C@@H]1C(=O)Nc1ncns1, C11H16N4OS2:

34
CS[C@H]1C[C@H]2NCC[C@H]2[C@@H]1C(=O)Nc1ncns1
C -2.662 2.944 -0.523
S -1.135 2.113 -0.990
C -1.294 0.612 -0.004
C -2.328 -0.402 -0.474
C -1.925 -1.711 0.219
N -2.109 -2.879 -0.649
C -0.810 -3.089 -1.294
C 0.237 -2.760 -0.226
C -0.392 -1.572 0.507
C 0.009 -0.198 -0.053
C 1.099 0.464 0.750
O 1.052 0.584 1.961
N 2.165 0.948 0.042
C 3.196 1.636 0.640
N 4.189 2.123 -0.059
C 5.033 2.744 0.815
N 4.760 2.760 2.095
S 3.332 1.951 2.321
H -2.698 3.091 0.554
H -3.533 2.384 -0.855
H -2.657 3.915 -1.012
H -1.474 0.899 1.036
H -2.242 -0.530 -1.555
H -3.353 -0.109 -0.253
H -2.494 -1.848 1.138
H -2.312 -3.686 -0.074
H -0.722 -2.398 -2.136
H -0.738 -4.100 -1.689
H 0.346 -3.608 0.452
H 1.222 -2.530 -0.635
H -0.184 -1.582 1.575
H 0.315 -0.295 -1.101
H 2.181 0.906 -0.964
H 5.927 3.221 0.443

Rotational constants (GHz): 0.579, 0.202, 0.168

CS[C@H]1C[C@@H]2NCC[C@H]2[C@H]1C(=O)Nc1ncns1, C11H16N4OS2:

34
CS[C@H]1C[C@@H]2NCC[C@H]2[C@H]1C(=O)Nc1ncns1
C 2.329 -1.312 2.520
S 2.575 -1.189 0.740
C 1.844 0.434 0.424
C 1.906 0.747 -1.106
C 0.493 1.220 -1.416
N 0.235 2.295 -2.355
C -1.049 2.916 -1.911
C -1.334 2.370 -0.486
C 0.033 1.829 -0.111
C 0.387 0.742 0.914
C -0.699 -0.315 0.943
O -1.780 -0.069 1.453
N -0.472 -1.523 0.347
C -1.428 -2.513 0.328
N -1.185 -3.687 -0.198
C -2.320 -4.433 -0.068
N -3.382 -3.923 0.501
S -3.020 -2.373 0.957
H 1.270 -1.340 2.773
H 2.792 -2.241 2.840
H 2.811 -0.479 3.027
H 2.472 1.153 0.951
H 2.623 1.544 -1.299
H 2.205 -0.127 -1.685
H -0.134 0.337 -1.616
H 0.160 1.964 -3.306
H -0.933 3.999 -1.899
H -1.870 2.678 -2.588
H -2.069 1.567 -0.514
H -1.706 3.142 0.183
H 0.698 2.677 0.086
H 0.409 1.142 1.927
H 0.474 -1.785 0.084
H -2.334 -5.447 -0.439

Rotational constants (GHz): 0.477, 0.264, 0.203

Nc1ccc(CC(=O)c2ccccc2)cc1, C14H13NO:

29
Nc1ccc(CC(=O)c2ccccc2)cc1
N 0.041 -1.224 -4.521
C 0.028 -0.454 -3.355
C 1.211 0.072 -2.835
C 1.184 0.881 -1.707
C -0.013 1.193 -1.068
C -0.043 2.082 0.154
C -0.892 1.481 1.257
O -2.012 1.904 1.466
C -0.345 0.346 2.062
C 0.890 -0.240 1.785
C 1.354 -1.294 2.565
C 0.591 -1.762 3.628
C -0.642 -1.179 3.910
C -1.110 -0.134 3.129
C -1.193 0.668 -1.596
C -1.176 -0.142 -2.721
H -0.743 -1.849 -4.609
H 0.909 -1.705 -4.688
H 2.154 -0.151 -3.318
H 2.115 1.278 -1.320
H -0.489 3.047 -0.084
H 0.974 2.253 0.509
H 1.485 0.107 0.953
H 2.309 -1.749 2.341
H 0.955 -2.579 4.236
H -1.235 -1.542 4.737
H -2.065 0.332 3.326
H -2.138 0.896 -1.119
H -2.104 -0.535 -3.117

Rotational constants (GHz): 0.964, 0.306, 0.271